# Bond dissociation enthalpy by substituent, computed (isolated molecules, 298.15 K, machine-learned potential, ±0.5 kcal/mol)

{"substituent": "2-furyl", "molecule": "Cc1ccc(C=C=CCc2ccco2)cc1", "product": "[CH]=C=Cc1ccc(C)cc1 + [CH2]c1ccco1", "bond_dissociation_enthalpy_kcal_per_mol": 57.8}
{"substituent": "vinyl", "molecule": "C=CCC=C=Cc1ccc(C)cc1", "product": "[CH2]C=C + [CH]=C=Cc1ccc(C)cc1", "bond_dissociation_enthalpy_kcal_per_mol": 58.5}
{"substituent": "formyl", "molecule": "Cc1ccc(C=C=CCC=O)cc1", "product": "[CH]=C=Cc1ccc(C)cc1 + [CH2]C=O", "bond_dissociation_enthalpy_kcal_per_mol": 65.9}
{"substituent": "amino", "molecule": "Cc1ccc(C=C=CCN)cc1", "product": "[CH]=C=Cc1ccc(C)cc1 + [CH2]N", "bond_dissociation_enthalpy_kcal_per_mol": 66.7}
{"substituent": "H", "molecule": "CC=C=Cc1ccc(C)cc1", "product": "[CH3] + [CH]=C=Cc1ccc(C)cc1", "bond_dissociation_enthalpy_kcal_per_mol": 73.6}
{"substituent": "fluoromethyl", "molecule": "Cc1ccc(C=C=CCCF)cc1", "product": "[CH]=C=Cc1ccc(C)cc1 + [CH2]CF", "bond_dissociation_enthalpy_kcal_per_mol": 73.9}
{"substituent": "fluoro", "molecule": "Cc1ccc(C=C=CCF)cc1", "product": "[CH]=C=Cc1ccc(C)cc1 + [CH2]F", "bond_dissociation_enthalpy_kcal_per_mol": 74.4}